**Geometry (computed, isolated molecules, Å, at the energy minimum)**

C=CC1CCN(C2CC2)CC1, C10H17N:

28
C=CC1CCN(C2CC2)CC1
C -4.264 -0.709 0.191
C -2.998 -1.123 0.170
C -1.807 -0.224 0.079
C -0.990 -0.504 -1.184
C 0.257 0.361 -1.229
N 1.082 0.146 -0.047
C 2.298 0.897 -0.131
C 3.489 0.374 0.608
C 3.434 0.294 -0.897
C 0.346 0.485 1.164
C -0.898 -0.376 1.299
H -5.086 -1.406 0.258
H -4.507 0.345 0.139
H -2.787 -2.188 0.223
H -2.158 0.813 0.038
H -0.693 -1.556 -1.194
H -1.600 -0.323 -2.070
H 0.858 0.124 -2.108
H -0.037 1.423 -1.308
H 2.190 1.981 -0.183
H 3.349 -0.548 1.152
H 4.165 1.086 1.057
H 3.255 -0.680 -1.327
H 4.072 0.950 -1.468
H 1.010 0.337 2.015
H 0.054 1.550 1.155
H -0.596 -1.423 1.393
H -1.441 -0.105 2.205

Rotational constants (GHz): 3.406, 0.531, 0.488

CS[P@H]COC(C)=O, C4H9O2PS:

17
CS[P@H]COC(C)=O
C 0.831 2.332 1.548
S 0.736 2.703 -0.224
P -0.865 1.464 -0.764
C -0.054 0.065 -1.702
O -0.495 -1.215 -1.214
C -0.056 -1.525 0.016
C -0.597 -2.841 0.480
O 0.667 -0.800 0.655
H 1.099 1.293 1.703
H -0.117 2.559 2.030
H 1.606 2.981 1.951
H -1.193 2.222 -1.908
H -0.357 0.075 -2.744
H 1.028 0.144 -1.617
H 0.014 -3.217 1.292
H -1.614 -2.688 0.840
H -0.633 -3.553 -0.340

Rotational constants (GHz): 2.582, 0.858, 0.710

COC(=O)[C@H]1CCCC[C@H]2N[C@H]3N[C@H](C(C)C)S[C@H]3[C@H]21, C15H26N2O2S:

46
COC(=O)[C@H]1CCCC[C@H]2N[C@H]3N[C@H](C(C)C)S[C@H]3[C@H]21
C -2.793 0.392 0.515
O -1.529 -0.270 0.596
C -0.956 -0.214 1.805
O -1.494 0.288 2.762
C 0.390 -0.902 1.907
C 0.217 -2.185 2.740
C -0.711 -3.251 2.169
C -0.264 -3.883 0.854
C -0.373 -2.953 -0.351
C 0.798 -1.999 -0.524
N 0.531 -1.034 -1.582
C 1.587 -0.048 -1.551
N 1.161 1.166 -2.212
C 0.242 1.848 -1.331
C -0.080 3.273 -1.761
C 1.150 4.155 -1.934
C -1.068 3.909 -0.790
S 0.996 1.754 0.364
C 1.799 0.170 -0.021
C 1.265 -1.118 0.666
H -3.108 0.289 -0.518
H -3.512 -0.073 1.186
H -2.684 1.439 0.787
H 0.957 -0.216 2.541
H 1.209 -2.617 2.896
H -0.159 -1.885 3.719
H -0.808 -4.037 2.921
H -1.713 -2.831 2.037
H -0.888 -4.760 0.671
H 0.762 -4.255 0.952
H -0.427 -3.553 -1.263
H -1.295 -2.377 -0.295
H 1.673 -2.620 -0.781
H 0.455 -1.466 -2.493
H 2.520 -0.388 -2.019
H 1.973 1.752 -2.365
H -0.670 1.256 -1.285
H -0.570 3.172 -2.734
H 1.813 3.789 -2.718
H 0.846 5.163 -2.217
H 1.717 4.219 -1.005
H -1.390 4.883 -1.156
H -0.612 4.053 0.191
H -1.953 3.285 -0.662
H 2.855 0.300 0.204
H 2.141 -1.620 1.086

Rotational constants (GHz): 0.567, 0.250, 0.215

C#CNC(=O)c1nc(C#Cc2ccn(B(O)O)c2)oc1C(=O)O, C13H8BN3O6:

31
C#CNC(=O)c1nc(C#Cc2ccn(B(O)O)c2)oc1C(=O)O
C 1.484 -6.418 -3.617
C 1.184 -5.515 -2.882
N 0.839 -4.506 -2.057
C 0.652 -4.697 -0.703
O 0.778 -5.755 -0.142
C 0.291 -3.424 -0.025
N 0.398 -2.221 -0.698
C 0.063 -1.321 0.179
C -0.002 0.076 0.017
C -0.063 1.279 -0.102
C -0.131 2.683 -0.251
C 0.150 3.438 -1.438
C -0.042 4.748 -1.124
N -0.431 4.850 0.203
B -0.740 6.061 0.949
O -0.704 7.301 0.395
O -1.076 5.902 2.251
C -0.481 3.581 0.728
O -0.258 -1.831 1.390
C -0.120 -3.180 1.252
C -0.458 -4.022 2.416
O -0.719 -5.189 2.359
O -0.452 -3.298 3.551
H 1.748 -7.218 -4.261
H 0.766 -3.565 -2.411
H 0.455 3.041 -2.390
H 0.072 5.620 -1.745
H -0.471 7.334 -0.532
H -1.271 6.736 2.680
H -0.762 3.418 1.753
H -0.700 -3.910 4.255

Rotational constants (GHz): 0.517, 0.081, 0.070

CC(C)c1cnc([C@H](F)[C@H]2CCCCS2)c(Cl)n1, C13H18ClFN2S:

36
CC(C)c1cnc([C@H](F)[C@H]2CCCCS2)c(Cl)n1
C -0.354 1.891 4.367
C 0.606 2.533 3.368
C 2.027 2.576 3.925
C 0.579 1.786 2.063
C 0.150 2.368 0.873
N 0.136 1.704 -0.280
C 0.557 0.442 -0.276
C 0.552 -0.263 -1.605
F 1.358 0.466 -2.478
C -0.851 -0.349 -2.190
C -0.870 -0.855 -3.630
C -0.437 -2.310 -3.783
C -1.326 -3.273 -3.004
C -1.295 -2.998 -1.508
S -1.902 -1.343 -1.094
C 0.973 -0.136 0.929
Cl 1.493 -1.788 0.982
N 0.987 0.511 2.073
H -1.380 1.910 4.000
H -0.071 0.853 4.539
H -0.319 2.422 5.318
H 0.275 3.554 3.162
H 2.712 3.058 3.227
H 2.384 1.564 4.110
H 2.047 3.129 4.863
H -0.194 3.394 0.853
H 1.003 -1.248 -1.513
H -1.278 0.654 -2.146
H -1.887 -0.741 -4.008
H -0.223 -0.211 -4.226
H 0.601 -2.428 -3.456
H -0.455 -2.572 -4.841
H -2.355 -3.191 -3.360
H -0.999 -4.301 -3.179
H -0.290 -3.132 -1.107
H -1.955 -3.676 -0.967

Rotational constants (GHz): 0.710, 0.194, 0.186

CC(C)c1cnc([C@H](F)[C@@H]2CCCCS2)c(Cl)n1, C13H18ClFN2S:

36
CC(C)c1cnc([C@H](F)[C@@H]2CCCCS2)c(Cl)n1
C -0.490 4.456 0.428
C 0.156 3.939 -0.855
C 1.516 4.596 -1.085
C 0.307 2.444 -0.805
C -0.287 1.597 -1.739
N -0.139 0.277 -1.697
C 0.615 -0.237 -0.726
C 0.804 -1.732 -0.740
F 1.565 -2.033 -1.862
C -0.518 -2.484 -0.825
C -1.510 -2.085 0.267
C -1.068 -2.462 1.679
C -0.879 -3.966 1.847
C 0.173 -4.521 0.899
S -0.245 -4.276 -0.844
C 1.197 0.624 0.211
Cl 2.171 0.002 1.503
N 1.051 1.933 0.181
H 0.134 4.205 1.285
H -0.600 5.538 0.384
H -1.475 4.016 0.581
H -0.497 4.171 -1.700
H 1.408 5.679 -1.131
H 2.189 4.349 -0.265
H 1.970 4.256 -2.015
H -0.898 1.997 -2.537
H 1.382 -2.042 0.127
H -0.944 -2.255 -1.802
H -1.693 -1.010 0.210
H -2.457 -2.581 0.046
H -1.817 -2.108 2.389
H -0.136 -1.948 1.934
H -1.828 -4.475 1.662
H -0.582 -4.188 2.874
H 1.149 -4.078 1.107
H 0.276 -5.599 1.013

Rotational constants (GHz): 0.707, 0.186, 0.178